Computed enthalpies of homolysis (gas phase, 298.15 K, ±2 kJ/mol):

COc1ccc(C(O)(O)CO)cc1:

bond	radicals formed	enthalpy of homolysis (kJ/mol)
C-O	methyl radical, [CH3] + [O]c1ccc(C(O)(O)CO)cc1	273.5
C-O	methoxy radical, C[O] + OCC(O)(O)c1cc[c]cc1	427.1
C-C	COc1cc[c]cc1 + OC[C](O)O	437.1
C-O	COc1ccc([C](O)CO)cc1 + hydroxyl radical, [OH]	383.1
C-C	COc1ccc([C](O)O)cc1 + [CH2]O	337.5
C-O	[CH2]C(O)(O)c1ccc(OC)cc1 + hydroxyl radical, [OH]	413.5
C-H	[CH2]Oc1ccc(C(O)(O)CO)cc1 + hydrogen atom, [H]	408.5
C-H	COc1[c]cc(C(O)(O)CO)cc1 + hydrogen atom, [H]	470.5
C-H	COc1c[c]c(C(O)(O)CO)cc1 + hydrogen atom, [H]	473.0
O-H	COc1ccc(C([O])(O)CO)cc1 + hydrogen atom, [H]	456.4
C-H	COc1ccc(C(O)(O)[CH]O)cc1 + hydrogen atom, [H]	407.1
O-H	COc1ccc(C(O)(O)C[O])cc1 + hydrogen atom, [H]	449.9

COc1ccc(C(O)(O)CP(C)C)cc1:

bond	radicals formed	enthalpy of homolysis (kJ/mol)
C-O	methyl radical, [CH3] + CP(C)CC(O)(O)c1ccc([O])cc1	270.6
C-O	methoxy radical, C[O] + CP(C)CC(O)(O)c1cc[c]cc1	426.7
C-C	COc1cc[c]cc1 + CP(C)C[C](O)O	426.1
C-O	COc1ccc([C](O)CP(C)C)cc1 + hydroxyl radical, [OH]	372.8
C-C	COc1ccc([C](O)O)cc1 + [CH2]P(C)C	322.1
C-P	[CH2]C(O)(O)c1ccc(OC)cc1 + C[P]C	318.5
C-P	COc1ccc(C(O)(O)C[P]C)cc1 + methyl radical, [CH3]	317.1
C-H	[CH2]Oc1ccc(C(O)(O)CP(C)C)cc1 + hydrogen atom, [H]	408.3
C-H	COc1[c]cc(C(O)(O)CP(C)C)cc1 + hydrogen atom, [H]	470.3
C-H	COc1c[c]c(C(O)(O)CP(C)C)cc1 + hydrogen atom, [H]	472.8
O-H	COc1ccc(C([O])(O)CP(C)C)cc1 + hydrogen atom, [H]	453.2
C-H	COc1ccc(C(O)(O)[CH]P(C)C)cc1 + hydrogen atom, [H]	409.4
C-H	[CH2]P(C)CC(O)(O)c1ccc(OC)cc1 + hydrogen atom, [H]	406.9